Calculated positions (Å), relaxed positions (Å), forces (eV/Å, ±0.009) and work on the way back, half of force times distance (eV), distorted molecules. Atoms in the order of the SMILES, hydrogens last

C(=C/c1ccncc1)/OCc1ccccc1:

Positions:
C1 1.122 0.683 -0.079
C2 1.214 0.962 -1.386
C3 1.139 0.063 -2.392
C4 1.126 0.488 -3.759
C5 1.135 -0.243 -4.850
N6 1.043 -1.684 -4.647
C7 0.949 -2.078 -3.447
C8 1.098 -1.304 -2.422
O9 1.031 -0.549 0.471
C10 0.982 -0.509 1.898
C11 -0.439 -0.028 2.439
C12 -0.454 0.760 3.555
C13 -1.725 1.218 4.011
C14 -2.856 0.940 3.232
C15 -2.761 0.219 2.024
C16 -1.568 -0.142 1.647
H17 1.173 1.537 0.757
H18 1.265 2.006 -1.550
H19 1.204 1.597 -3.860
H20 1.148 0.069 -5.894
H21 1.015 -3.191 -3.340
H22 1.060 -1.805 -1.381
H23 0.999 -1.585 2.059
H24 1.734 0.024 2.384
H25 0.335 0.918 4.099
H26 -1.796 1.695 4.940
H27 -3.810 1.260 3.612
H28 -3.718 -0.007 1.508
H29 -1.491 -0.794 0.676

Relaxed positions:
C1 1.142 0.717 -0.046
C2 1.195 0.972 -1.360
C3 1.143 0.029 -2.473
C4 1.178 0.526 -3.780
C5 1.124 -0.349 -4.853
N6 1.036 -1.677 -4.728
C7 1.005 -2.149 -3.480
C8 1.056 -1.360 -2.337
O9 1.052 -0.529 0.475
C10 0.903 -0.563 1.892
C11 -0.423 -0.021 2.356
C12 -0.508 0.679 3.556
C13 -1.734 1.148 4.014
C14 -2.884 0.928 3.265
C15 -2.803 0.238 2.060
C16 -1.578 -0.237 1.606
H17 1.172 1.527 0.675
H18 1.279 2.017 -1.622
H19 1.248 1.591 -3.958
H20 1.151 0.032 -5.866
H21 0.936 -3.225 -3.385
H22 1.030 -1.820 -1.363
H23 1.006 -1.614 2.156
H24 1.722 -0.012 2.364
H25 0.390 0.861 4.134
H26 -1.790 1.692 4.946
H27 -3.838 1.298 3.614
H28 -3.694 0.069 1.471
H29 -1.512 -0.765 0.664

Forces:
C1 0.374 1.861 2.672
C2 -0.181 1.435 3.655
C3 -0.088 -2.510 -5.969
C4 0.553 5.190 2.030
C5 -0.615 -5.426 -0.820
N6 -0.039 3.501 -4.811
C7 0.865 -4.789 -2.230
C8 -0.402 0.868 9.530
O9 0.363 1.063 -0.098
C10 -4.114 -2.194 -0.494
C11 2.871 0.897 -1.509
C12 -5.662 -0.750 -1.615
C13 0.383 -1.186 -2.009
C14 0.344 0.212 0.860
C15 -4.356 1.904 2.012
C16 2.985 -4.222 -4.030
H17 -0.167 -1.731 -2.177
H18 0.121 0.761 -0.627
H19 -0.163 -0.754 -0.225
H20 0.096 0.079 0.580
H21 -0.545 1.000 0.197
H22 0.225 0.627 -1.780
H23 0.535 0.070 0.813
H24 1.490 0.820 0.380
H25 4.392 0.883 2.843
H26 -0.220 0.789 1.015
H27 -0.235 0.025 -0.062
H28 1.078 0.173 0.066
H29 0.109 1.407 1.802

Work:
C1 0.079
C2 0.056
C3 0.284
C4 0.092
C5 0.292
N6 0.207
C7 0.231
C8 0.389
O9 0.014
C10 0.223
C11 0.089
C12 0.182
C13 0.037
C14 0.008
C15 0.146
C16 0.268
H17 0.098
H18 0.028
H19 0.010
H20 0.007
H21 0.000
H22 -0.024
H23 0.040
H24 -0.028
H25 0.145
H26 0.001
H27 0.004
H28 0.018
H29 0.008

Sum of the work: 2.907 eV. Energy above the relaxed shape: 2.878 eV

C=COC(=O)C[N+](=O)[O-]:

Positions:
C1 2.643 1.318 -0.320
C2 1.495 1.150 -0.747
O3 0.694 0.180 -0.042
C4 -0.445 -0.067 -0.161
O5 -1.181 0.731 -0.918
C6 -0.991 -1.005 0.600
N7 -2.503 -1.313 0.625
O8 -3.324 -0.593 1.245
O9 -2.871 -2.108 -0.521
H10 3.275 0.680 0.342
H11 3.240 2.133 -1.022
H12 0.809 1.813 -1.294
H13 -0.954 -0.979 1.766
H14 -0.592 -2.093 0.405

Relaxed positions:
C1 2.776 1.333 -0.467
C2 1.473 1.170 -0.634
O3 0.823 0.159 0.062
C4 -0.504 0.036 -0.141
O5 -1.173 0.714 -0.861
C6 -1.008 -1.112 0.704
N7 -2.466 -1.275 0.478
O8 -3.211 -0.668 1.228
O9 -2.801 -1.991 -0.450
H10 3.342 0.699 0.198
H11 3.282 2.115 -1.008
H12 0.836 1.756 -1.276
H13 -0.850 -0.901 1.757
H14 -0.517 -2.035 0.410

Forces:
C1 8.850 2.379 -0.648
C2 -8.150 -0.411 -0.655
O3 11.307 0.106 1.953
C4 -9.814 9.007 -8.438
O5 1.595 -3.402 2.364
C6 -3.888 -9.836 7.740
N7 -2.907 0.542 -6.030
O8 2.474 -2.268 -1.038
O9 1.376 2.767 5.118
H10 -1.037 0.704 -0.551
H11 -1.412 -2.017 2.303
H12 0.825 -0.566 -0.267
H13 1.164 0.873 -1.900
H14 -0.384 2.122 0.048

Work:
C1 0.654
C2 0.049
O3 0.830
C4 0.669
O5 0.103
C6 0.962
N7 0.400
O8 0.234
O9 0.392
H10 0.012
H11 0.005
H12 0.025
H13 0.103
H14 0.047

Sum of the work: 4.482 eV. Energy above the relaxed shape: 4.693 eV

CC[C@@H]1CC[C@@H](CN)CC1:

Positions:
C1 -0.245 3.635 0.878
C2 -0.124 2.239 1.629
C3 -0.409 1.079 0.711
C4 -0.414 -0.253 1.520
C5 -0.733 -1.426 0.729
C6 0.300 -1.551 -0.496
C7 -0.021 -2.754 -1.263
N8 0.776 -3.077 -2.433
C9 0.205 -0.369 -1.260
C10 0.480 0.995 -0.518
H11 -1.289 3.705 0.507
H12 0.525 3.709 0.063
H13 -0.094 4.485 1.578
H14 -0.754 2.244 2.498
H15 0.938 2.172 1.989
H16 -1.428 1.195 0.392
H17 -1.032 -0.108 2.455
H18 0.690 -0.329 2.018
H19 -1.657 -1.395 0.418
H20 -0.605 -2.327 1.311
H21 1.321 -1.702 -0.130
H22 -1.123 -2.698 -1.720
H23 -0.094 -3.728 -0.699
H24 0.762 -2.365 -3.075
H25 1.777 -3.209 -2.109
H26 -0.782 -0.216 -1.722
H27 0.889 -0.348 -2.179
H28 1.536 0.760 -0.061
H29 0.495 1.858 -1.043

Relaxed positions:
C1 -0.245 3.611 0.905
C2 -0.077 2.271 1.608
C3 -0.404 1.060 0.739
C4 -0.355 -0.224 1.562
C5 -0.666 -1.458 0.725
C6 0.268 -1.580 -0.475
C7 -0.074 -2.824 -1.294
N8 0.807 -3.143 -2.411
C9 0.210 -0.302 -1.304
C10 0.524 0.936 -0.468
H11 -1.253 3.713 0.500
H12 0.458 3.727 0.081
H13 -0.081 4.438 1.595
H14 -0.721 2.245 2.491
H15 0.950 2.172 1.973
H16 -1.429 1.180 0.361
H17 -1.052 -0.149 2.401
H18 0.647 -0.323 1.994
H19 -1.698 -1.395 0.360
H20 -0.604 -2.358 1.338
H21 1.293 -1.696 -0.098
H22 -1.088 -2.718 -1.689
H23 -0.091 -3.689 -0.628
H24 0.796 -2.400 -3.097
H25 1.763 -3.227 -2.091
H26 -0.798 -0.206 -1.725
H27 0.903 -0.360 -2.147
H28 1.558 0.878 -0.108
H29 0.457 1.827 -1.093

Forces:
C1 -0.025 -0.668 0.579
C2 1.941 1.736 -0.897
C3 -0.487 -0.786 0.808
C4 2.884 2.548 2.983
C5 6.010 -1.765 0.207
C6 -0.905 -1.556 3.448
C7 -3.546 -2.828 -2.229
N8 2.196 -2.215 2.439
C9 0.356 5.159 -4.156
C10 2.201 -5.213 3.746
H11 0.764 0.140 -0.196
H12 -0.982 0.006 0.672
H13 0.003 -0.599 -0.417
H14 -0.432 -0.102 0.353
H15 -0.805 -0.101 -0.137
H16 -0.837 0.169 -0.484
H17 0.193 -0.249 -1.116
H18 -2.177 -0.056 -1.243
H19 -4.935 0.116 -2.105
H20 -0.099 -0.343 0.296
H21 -0.020 0.278 0.445
H22 1.916 0.255 1.109
H23 0.324 1.241 0.101
H24 0.087 2.028 -1.790
H25 -1.502 0.250 -0.809
H26 -0.168 -0.545 0.160
H27 -0.609 -0.269 1.175
H28 -1.350 1.056 -0.830
H29 0.003 2.311 -2.111

Work:
C1 0.016
C2 0.083
C3 0.018
C4 0.185
C5 0.229
C6 0.073
C7 0.227
N8 0.134
C9 0.265
C10 0.296
H11 0.015
H12 0.039
H13 0.011
H14 -0.008
H15 -0.004
H16 0.007
H17 0.033
H18 0.062
H19 0.162
H20 0.009
H21 0.008
H22 0.048
H23 0.028
H24 -0.014
H25 0.001
H26 -0.002
H27 0.016
H28 0.067
H29 0.017

Sum of the work: 2.021 eV. Energy above the relaxed shape: 1.979 eV

CN(C)NC(=O)O:

Positions:
C1 -0.433 -1.673 -0.365
N2 0.223 -0.319 0.049
C3 0.182 0.000 1.529
N4 -0.503 0.734 -0.723
C5 0.349 1.691 -1.218
O6 -0.162 2.725 -1.690
O7 1.597 1.491 -1.254
H8 -0.290 -1.757 -1.414
H9 -1.490 -1.645 -0.030
H10 0.185 -2.427 0.411
H11 0.657 0.866 1.737
H12 0.672 -0.919 2.124
H13 -0.964 -0.207 1.945
H14 -1.313 0.999 -0.398
H15 1.625 0.561 -0.918

Relaxed positions:
C1 -0.429 -1.631 -0.262
N2 0.166 -0.341 0.070
C3 0.105 -0.073 1.504
N4 -0.476 0.674 -0.657
C5 0.306 1.687 -1.195
O6 -0.157 2.723 -1.586
O7 1.603 1.372 -1.272
H8 -0.351 -1.787 -1.333
H9 -1.484 -1.678 0.031
H10 0.116 -2.413 0.260
H11 0.577 0.884 1.710
H12 0.642 -0.857 2.035
H13 -0.930 -0.049 1.864
H14 -1.376 0.992 -0.320
H15 1.687 0.499 -0.850

Forces:
C1 2.059 0.846 5.021
N2 -1.525 0.215 -0.639
C3 -3.630 -7.187 0.125
N4 7.184 -3.909 -0.755
C5 -4.903 4.645 -1.948
O6 0.816 -1.583 0.969
O7 2.350 -2.252 0.493
H8 0.146 -0.513 -0.588
H9 0.476 -0.250 -0.461
H10 -1.741 1.445 -2.688
H11 1.031 2.838 0.683
H12 -0.460 2.117 -1.529
H13 2.572 1.464 -0.966
H14 -5.209 1.958 2.109
H15 0.833 0.164 0.175

Work:
C1 0.280
N2 0.034
C3 0.401
N4 0.189
C5 0.074
O6 0.054
O7 0.137
H8 -0.021
H9 -0.009
H10 0.273
H11 -0.025
H12 0.141
H13 0.199
H14 0.239
H15 0.027

Sum of the work: 1.993 eV. Energy above the relaxed shape: 2.031 eV